Bonds broken and formed (computed, isolated molecules, 298.15 K, bond dissociation enthalpies in kcal/mol, ±0.5 kcal/mol):

CSN1CCCC1 + chlorine, ClCl → hydrogen chloride, Cl + ClCSN1CCCC1; broken H-C in CSN1CCCC1 93.7, Cl-Cl in chlorine, ClCl 57.8; formed H-Cl in hydrogen chloride, Cl 103.0, C-Cl in ClCSN1CCCC1 76.5; ΔH 151.5 - 179.5 = -28.0 kcal/mol

CC(N)C(=O)OCC(=O)O + hydrogen peroxide, OO → hydroxylamine, NO + CC(O)C(=O)OCC(=O)O; broken N-C in CC(N)C(=O)OCC(=O)O 81.0, O-O in hydrogen peroxide, OO 50.1; formed N-O in hydroxylamine, NO 63.6, C-O in CC(O)C(=O)OCC(=O)O 90.2; ΔH 131.1 - 153.8 = -22.7 kcal/mol